Enthalpies of isomers, computed (isolated molecules, 298.15 K)

C4H6N4 (±0.4 kcal/mol)

isomer	enthalpy above the lowest of these (kcal/mol)
CNc1cnnnc1	44.3
CNc1cnncn1	20.9
NCc1ncncn1	0.0

C7H9FS (±0.19 kcal/mol)

isomer	enthalpy above the lowest of these (kcal/mol)
CS[C@@H]1C=C[C@H](F)C=C1	0.1
CS[C@@H]1C=C[C@@H](F)C=C1	0.0

C7H13N (±0.4 kcal/mol)

isomer	enthalpy above the lowest of these (kcal/mol)
CCC#CCN(C)C	29.6
CC(C)C#CCCN	16.6
CCCC(=N)C1CC1	4.3
CCC(=N)C1CCC1	3.0
C=CCC(=N)CCC	0.0

C8H8O (±0.4 kcal/mol)

isomer	enthalpy above the lowest of these (kcal/mol)
C#C/C=C/C(=C)[C@H]1CO1	89.2
C#CC/C=C/C(=C)C=O	67.8
Cc1ccccc1C=O	0.0